Bonds broken and formed (calculated, gas phase, 298.15 K, bond dissociation enthalpies in kJ/mol, machine-learned potential, ±2 kJ/mol)

OCCC1CC1C(F)F + O → OCC1CC1C(F)F + CO: ΔH 68.1 kJ/mol
  broken: C-C in OCCC1CC1C(F)F 358.0, O-H in O 496.4
  formed: C-O in OCC1CC1C(F)F 384.7, C-H in CO 401.6

c1coc(C2CC2)c1 + N → NC1CC1 + c1ccoc1: ΔH 53.8 kJ/mol
  broken: C-C in c1coc(C2CC2)c1 507.1, N-H in N 448.6
  formed: C-N in NC1CC1 400.2, C-H in c1ccoc1 501.7